# Calculated vibrations (gas phase, harmonic)

## CS[C@@H]1[C@@H]2N[C@H](S(N)(=O)=O)[C@@H](CN)[C@@H]2NC[C@@H]1[N+](=O)[O-], C9H19N5O4S2

Vibrational wavenumbers, cm⁻¹: 30, 50, 55, 71, 83, 104, 112, 128, 144, 157, 181, 185, 204, 218, 233, 248, 272, 282, 300, 323, 332, 353, 371, 388, 405, 431, 467, 517, 530, 568, 570, 631, 650, 666, 690, 735, 749, 788, 798, 807, 823, 849, 873, 884, 892, 915, 943, 971, 974, 986, 995, 1000, 1023, 1043, 1058, 1092, 1097, 1109, 1140, 1146, 1177, 1184, 1191, 1214, 1226, 1242, 1264, 1279, 1284, 1292, 1304, 1314, 1328, 1350, 1358, 1368, 1377, 1382, 1390, 1397, 1405, 1416, 1436, 1441, 1478, 1480, 1490, 1527, 1546, 1585, 1607, 1671, 2953, 2964, 3022, 3025, 3032, 3036, 3040, 3065, 3086, 3086, 3124, 3131, 3142, 3498, 3510, 3514, 3568, 3595, 3634
Zero-point energy: 835 kJ/mol
Entropy at 298.15 K (vibrations below 60 cm^-1 counted as 60): 611.7 J/(mol K)
Rotational constants (GHz): 0.427, 0.246, 0.211

## ON[C@@H]1CC[C@@H](S)[C@@H]2CO[C@@H]21, C7H13NO2S

Vibrational wavenumbers, cm⁻¹: 55, 112, 129, 179, 214, 229, 242, 250, 296, 324, 356, 421, 473, 480, 575, 628, 693, 787, 847, 861, 904, 917, 932, 956, 975, 995, 1004, 1031, 1054, 1062, 1104, 1145, 1164, 1176, 1197, 1226, 1234, 1260, 1264, 1287, 1306, 1326, 1336, 1357, 1369, 1374, 1387, 1405, 1415, 1494, 1497, 1504, 1526, 2691, 3018, 3032, 3040, 3042, 3044, 3052, 3098, 3099, 3102, 3110, 3458, 3842
Zero-point energy: 532 kJ/mol
Entropy at 298.15 K (vibrations below 60 cm^-1 counted as 60): 427.3 J/(mol K)
Rotational constants (GHz): 1.955, 0.603, 0.502

## ON[C@@H]1CC[C@@H](S)[C@@H]2CO[C@H]21, C7H13NO2S

Vibrational wavenumbers, cm⁻¹: 80, 108, 164, 174, 198, 219, 230, 266, 300, 328, 350, 423, 442, 471, 537, 576, 655, 766, 835, 865, 893, 909, 928, 956, 966, 984, 1041, 1043, 1057, 1106, 1130, 1141, 1163, 1176, 1191, 1204, 1229, 1247, 1288, 1298, 1312, 1328, 1334, 1347, 1361, 1364, 1395, 1426, 1449, 1488, 1494, 1501, 1523, 2691, 2982, 3012, 3027, 3035, 3040, 3042, 3057, 3097, 3105, 3140, 3473, 3842
Zero-point energy: 531 kJ/mol
Entropy at 298.15 K (vibrations below 60 cm^-1 counted as 60): 426.9 J/(mol K)
Rotational constants (GHz): 1.631, 0.601, 0.459

## ON[C@@H]1CC[C@@H](S)[C@H]2CO[C@H]21, C7H13NO2S

Vibrational wavenumbers, cm⁻¹: 58, 111, 136, 187, 203, 212, 256, 274, 288, 337, 353, 418, 473, 510, 542, 578, 696, 758, 850, 884, 903, 915, 931, 942, 989, 993, 1009, 1019, 1050, 1072, 1112, 1142, 1165, 1167, 1192, 1216, 1241, 1264, 1282, 1283, 1306, 1330, 1332, 1355, 1367, 1372, 1393, 1405, 1423, 1494, 1499, 1506, 1526, 2694, 2996, 3018, 3026, 3032, 3043, 3063, 3097, 3101, 3103, 3122, 3461, 3837
Zero-point energy: 532 kJ/mol
Entropy at 298.15 K (vibrations below 60 cm^-1 counted as 60): 427.4 J/(mol K)
Rotational constants (GHz): 1.778, 0.610, 0.492

## ON[C@@H]1CC[C@H](S)[C@@H]2CO[C@@H]21, C7H13NO2S

Vibrational wavenumbers, cm⁻¹: 60, 144, 168, 203, 213, 243, 276, 278, 325, 355, 435, 435, 530, 543, 566, 610, 726, 772, 799, 880, 889, 897, 934, 958, 966, 991, 1005, 1022, 1043, 1048, 1089, 1116, 1155, 1172, 1189, 1210, 1240, 1263, 1287, 1300, 1322, 1329, 1336, 1363, 1370, 1380, 1395, 1404, 1428, 1489, 1494, 1518, 1542, 2695, 3014, 3030, 3034, 3049, 3055, 3073, 3076, 3094, 3107, 3128, 3495, 3736
Zero-point energy: 534 kJ/mol
Entropy at 298.15 K (vibrations below 60 cm^-1 counted as 60): 415.7 J/(mol K)
Rotational constants (GHz): 1.711, 0.701, 0.592

## C=C[C@@H]1CCC[C@@H](OP(=O)(OC)OC)C1, C10H19O4P

Vibrational wavenumbers, cm⁻¹: 20, 32, 60, 67, 82, 88, 107, 110, 142, 161, 205, 215, 236, 269, 288, 317, 358, 385, 394, 437, 462, 490, 499, 525, 556, 665, 681, 785, 799, 826, 870, 877, 893, 911, 934, 946, 966, 1009, 1020, 1047, 1058, 1073, 1093, 1108, 1117, 1134, 1170, 1178, 1191, 1192, 1219, 1220, 1236, 1265, 1292, 1303, 1306, 1323, 1339, 1366, 1376, 1390, 1393, 1402, 1407, 1465, 1478, 1482, 1485, 1486, 1495, 1504, 1509, 1510, 1518, 1519, 1692, 3006, 3024, 3035, 3042, 3045, 3052, 3055, 3077, 3083, 3087, 3091, 3094, 3124, 3136, 3139, 3141, 3166, 3167, 3233
Zero-point energy: 765 kJ/mol
Entropy at 298.15 K (vibrations below 60 cm^-1 counted as 60): 556.2 J/(mol K)
Rotational constants (GHz): 0.790, 0.399, 0.306